Electron affinities of radicals, computed (gas phase, 298.15 K, ±0.02 eV):

radical              anion                 electron affinity (eV)
C=Cc1cnccc1[NH]      C=Cc1cnccc1[NH-]      2.348
CC(C)[C]1CC(F)OC1=O  CC(C)[C-]1CC(F)OC1=O  1.952